Isomers, calculated (isolated molecules, 298.15 K)

**C17H22N2O5 (±1.4 kJ/mol)**

isomer	relative enthalpy (kJ/mol)
O=C(OCCC1CC1)c1coc(/N=C/[C@@H]2CCC[C@@H]([N+](=O)[O-])C2)c1	0
O=C(OCCC1CC1)c1coc(/N=C/[C@@H]2CCC[C@H]([N+](=O)[O-])C2)c1	0
O=C(OCCC1CC1)c1coc(/N=C\[C@@H]2CCC[C@H]([N+](=O)[O-])C2)c1	15
O=C(OCCC1CC1)c1coc(/N=C\[C@@H]2CCC[C@@H]([N+](=O)[O-])C2)c1	26

**C9H10FNO2 (±2 kJ/mol)**

isomer	relative enthalpy (kJ/mol)
Nc1ccc([C@@H](F)CC(=O)O)cc1	0
COC(=O)[C@@H](F)Cc1ccncc1	84
O=[N+]([O-])C[C@@H](F)Cc1ccccc1	321

**C15H20ClN3 (±1.2 kJ/mol)**

isomer	relative enthalpy (kJ/mol)
C#C[C@@H]1C[C@@H](Cl)[C@@H](CCCc2ccnnc2)[C@@H]1CN	0
C#C[C@@H]1C[C@@H](Cl)[C@H](CCCc2ccnnc2)[C@H]1CN	3
C#C[C@@H]1C[C@H](Cl)[C@@H](CCCc2ccnnc2)[C@@H]1CN	7
C#C[C@@H]1C[C@@H](Cl)[C@@H](CCCc2ccnnc2)[C@H]1CN	12

**C10H11NS (±0.9 kJ/mol)**

isomer	relative enthalpy (kJ/mol)
S/C=C(/c1ccncc1)C1CC1	0
S/C=C(\c1ccncc1)C1CC1	7